**Electron affinities of radicals, computed (gas phase, 298.15 K, ±0.5 kcal/mol)**

radical,anion,electron affinity (kcal/mol)
[C]#CCCSCOC(F)(F)F,[C-]#CCCSCOC(F)(F)F,77.8